Calculated effects of one substituent (isolated molecules, 298.15 K, ±2 kJ/mol)

**Bond dissociation enthalpy**

substituent,molecule,product,bond dissociation enthalpy (kJ/mol)
isopropyl,CC(C)CS(=O)(=O)NCC=O,CC(C)CS(=O)(=O)[N]CC=O + [H],428.7
dimethylamino,CN(C)CS(=O)(=O)NCC=O,CN(C)CS(=O)(=O)[N]CC=O + [H],440.1
formyl,O=CCNS(=O)(=O)CC=O,O=CC[N]S(=O)(=O)CC=O + [H],441.9
methoxycarbonyl,COC(=O)CS(=O)(=O)NCC=O,COC(=O)CS(=O)(=O)[N]CC=O + [H],447.9
nitro,O=CCNS(=O)(=O)C[N+](=O)[O-],O=CC[N]S(=O)(=O)C[N+](=O)[O-] + [H],449.4

substituent,molecule,product,bond dissociation enthalpy (kJ/mol)
phenyl,C=CCC(Cl)CCc1ccccc1,C=CCC(Cl)C[CH]c1ccccc1 + [H],370.5
methyl,C=CCC(Cl)CCC,C=CCC(Cl)C[CH]C + [H],414.4
benzyl,C=CCC(Cl)CCCc1ccccc1,C=CCC(Cl)C[CH]Cc1ccccc1 + [H],415.0
H,C=CCC(Cl)CC,[CH2]CC(Cl)CC=C + [H],425.9
trifluoromethyl,C=CCC(Cl)CCC(F)(F)F,C=CCC(Cl)C[CH]C(F)(F)F + [H],428.8

**Proton affinity**

substituent,molecule,product,proton affinity (kJ/mol)
bromo,CS(=O)(=O)COCBr,CS(=O)(=O)C[OH+]CBr,739.1
H,COCS(C)(=O)=O,C[OH+]CS(C)(=O)=O,778.0
methyl,CCOCS(C)(=O)=O,CC[OH+]CS(C)(=O)=O,793.7
hydroxymethyl,CS(=O)(=O)COCCO,CS(=O)(=O)C[OH+]CCO,794.9
cyclopropyl,CS(=O)(=O)COCC1CC1,CS(=O)(=O)C[OH+]CC1CC1,809.0